Enthalpies of homolysis of O=Cc1cccc(CCO)c1, computed (isolated molecules, 298.15 K, ±0.02 eV):

| bond | radicals formed | enthalpy of homolysis (eV) |
| --- | --- | --- |
| C-C | formyl radical, [CH]=O + OCCc1c[c]ccc1 | 4.287 |
| C-C | O=Cc1c[c]ccc1 + [CH2]CO | 4.518 |
| C-C | [CH2]c1cccc(C=O)c1 + [CH2]O | 3.277 |
| C-O | [CH2]Cc1cccc(C=O)c1 + hydroxyl radical, [OH] | 4.140 |
| C-H | O=[C]c1cccc(CCO)c1 + hydrogen atom, [H] | 3.947 |
| C-H | O=Cc1[c]ccc(CCO)c1 + hydrogen atom, [H] | 4.929 |
| C-H | O=Cc1c[c]cc(CCO)c1 + hydrogen atom, [H] | 4.898 |
| C-H | O=Cc1cc[c]c(CCO)c1 + hydrogen atom, [H] | 4.893 |
| C-H | O=Cc1cccc([CH]CO)c1 + hydrogen atom, [H] | 3.895 |
| C-H | O=Cc1cccc(C[CH]O)c1 + hydrogen atom, [H] | 4.142 |
| O-H | [O]CCc1cccc(C=O)c1 + hydrogen atom, [H] | 4.580 |
| C-H | O=Cc1[c]c(CCO)ccc1 + hydrogen atom, [H] | 4.915 |